# Geometry and vibrations of O=C(O)C[C@H]1[C@H]2[C@@H](B(O)O)[C@@H]12, C6H9BO4, calculated (isolated molecules, Å, at the energy minimum)

20
O=C(O)C[C@H]1[C@H]2[C@@H](B(O)O)[C@@H]12 C6H9BO4
H -0.4334 0.2978 -3.9008
C -0.2595 0.5757 -2.0660
O -1.0316 0.3988 -3.1489
C -0.9302 -1.0288 1.2701
B 1.2718 0.6484 1.4789
C 0.5409 -0.7499 1.4547
O 1.3988 1.2189 2.7139
H 0.9494 -1.3952 2.2331
C -1.0416 0.6589 -0.7916
O 0.9481 0.5979 -2.1382
H -1.5568 -1.6354 1.8987
H -1.8851 -1.3432 -0.6504
H 1.8921 2.0406 2.6631
H -0.5384 1.3557 -0.1300
C 0.0670 -1.5331 0.2631
H -2.0468 1.0222 -0.9916
H 1.6819 0.8878 -0.4466
H 0.2595 -2.5676 0.0415
C -1.1183 -0.7369 -0.1768
O 1.8321 1.2872 0.4236

Frequencies (harmonic, cm-1): 44, 79, 115, 141, 178, 197, 239, 360, 412, 436, 475, 549, 577, 600, 641, 657, 709, 726, 754, 814, 824, 844, 898, 942, 961, 978, 1017, 1026, 1038, 1107, 1127, 1170, 1190, 1208, 1221, 1248, 1300, 1310, 1340, 1403, 1429, 1444, 1491, 1500, 1790, 3076, 3097, 3120, 3167, 3243, 3254, 3652, 3761, 3852
Zero-point energy: 411.1 kJ/mol
Entropy at 298.15 K (vibrations below 60 cm^-1 counted as 60): 419.9 J/(mol K)
Rotational constants (GHz): 1.806, 0.815, 0.641